# Computed enthalpies of homolysis (gas phase, 298.15 K, some bonds left out, machine-learned potential, ±0.5 kcal/mol)

## O=C(O)C1CCCC(F)C1

| bond | radicals formed | enthalpy of homolysis (kcal/mol) |
| --- | --- | --- |
| C-O | O=[C]C1CCCC(F)C1 + [OH] | 109.3 |
| C-C | O=[C]O + FC1C[CH]CCC1 | 91.8 |
| C-F | O=C(O)C1C[CH]CCC1 + [F] | 115.5 |
| O-H | [O]C(=O)C1CCCC(F)C1 + [H] | 109.6 |
| C-H | O=C(O)[C]1CCCC(F)C1 + [H] | 91.6 |
| C-H | O=C(O)C1[CH]CCC(F)C1 + [H] | 99.9 |
| C-H | O=C(O)C1C[CH]CC(F)C1 + [H] | 99.6 |
| C-H | O=C(O)C1CC[CH]C(F)C1 + [H] | 100.4 |
| C-H | O=C(O)C1CCC[C](F)C1 + [H] | 98.8 |
| C-H | O=C(O)C1[CH]C(F)CCC1 + [H] | 101.3 |

## CC(=O)NC1CC(S(C)(=O)=O)CCC1=O

| bond | radicals formed | enthalpy of homolysis (kcal/mol) |
| --- | --- | --- |
| C-C | [CH3] + CS(=O)(=O)C1CCC(=O)C(N[C]=O)C1 | 90.2 |
| C-N | C[C]=O + CS(=O)(=O)C1CCC(=O)C([NH])C1 | 99.9 |
| C-N | CC([NH])=O + CS(=O)(=O)C1C[CH]C(=O)CC1 | 92.1 |
| C-S | CC(=O)NC1C[CH]CCC1=O + C[S](=O)=O | 72.4 |
| C-S | CC(=O)NC1CC([S](=O)=O)CCC1=O + [CH3] | 73.3 |
| C-H | [CH2]C(=O)NC1CC(S(C)(=O)=O)CCC1=O + [H] | 98.4 |
| N-H | CC(=O)[N]C1CC(S(C)(=O)=O)CCC1=O + [H] | 111.2 |
| C-H | CC(=O)N[C]1CC(S(C)(=O)=O)CCC1=O + [H] | 82.3 |
| C-H | CC(=O)NC1[CH]C(S(C)(=O)=O)CCC1=O + [H] | 97.8 |
| C-H | CC(=O)NC1C[C](S(C)(=O)=O)CCC1=O + [H] | 98.5 |
| C-H | [CH2]S(=O)(=O)C1CCC(=O)C(NC(C)=O)C1 + [H] | 104.7 |
| C-H | CC(=O)NC1CC(S(C)(=O)=O)[CH]CC1=O + [H] | 97.6 |
| C-H | CC(=O)NC1CC(S(C)(=O)=O)C[CH]C1=O + [H] | 92.8 |

## CN(C)CC(=O)OCCc1ccccc1

| bond | radicals formed | enthalpy of homolysis (kcal/mol) |
| --- | --- | --- |
| C-N | [CH3] + C[N]CC(=O)OCCc1ccccc1 | 80.0 |
| C-N | C[N]C + [CH2]C(=O)OCCc1ccccc1 | 74.1 |
| C-C | [CH2]N(C)C + O=[C]OCCc1ccccc1 | 83.5 |
| C-O | CN(C)C[C]=O + [O]CCc1ccccc1 | 97.9 |
| C-C | [CH2]OC(=O)CN(C)C + [CH2]c1ccccc1 | 77.7 |
| C-C | [CH2]COC(=O)CN(C)C + [c]1ccccc1 | 103.8 |
| C-H | [CH2]N(C)CC(=O)OCCc1ccccc1 + [H] | 92.1 |
| C-H | CN(C)[CH]C(=O)OCCc1ccccc1 + [H] | 80.9 |
| C-H | CN(C)CC(=O)O[CH]Cc1ccccc1 + [H] | 98.2 |
| C-H | CN(C)CC(=O)OC[CH]c1ccccc1 + [H] | 89.6 |
| C-H | CN(C)CC(=O)OCCc1[c]cccc1 + [H] | 112.4 |
| C-H | CN(C)CC(=O)OCCc1c[c]ccc1 + [H] | 112.6 |
| C-H | CN(C)CC(=O)OCCc1cc[c]cc1 + [H] | 112.8 |

## CC(CCO)OO

| bond | radicals formed | enthalpy of homolysis (kcal/mol) |
| --- | --- | --- |
| C-C | [CH2]C(C)OO + [CH2]O | 89.2 |
| C-O | [CH2]CC(C)OO + [OH] | 96.0 |
| C-O | C[CH]CCO + [O]O | 73.1 |
| O-O | CC([O])CCO + [OH] | 45.4 |
| C-H | [CH2]C(CCO)OO + [H] | 102.6 |
| C-H | CC([CH]CO)OO + [H] | 99.7 |
| C-H | CC(C[CH]O)OO + [H] | 95.7 |
| O-H | CC(CC[O])OO + [H] | 105.4 |
| O-H | CC(CCO)O[O] + [H] | 85.3 |

## CC(C)CC(O)N=O

| bond | radicals formed | enthalpy of homolysis (kcal/mol) |
| --- | --- | --- |
| C-C | [CH3] + C[CH]CC(O)N=O | 88.7 |
| C-C | C[CH]C + [CH2]C(O)N=O | 88.3 |
| C-C | [CH2]C(C)C + O=N[CH]O | 64.1 |
| C-O | CC(C)C[CH]N=O + [OH] | 70.2 |
| C-N | CC(C)C[CH]O + [N]=O | 41.8 |
| C-H | [CH2]C(C)CC(O)N=O + [H] | 102.0 |
| C-H | C[C](C)CC(O)N=O + [H] | 96.5 |
| C-H | CC(C)[CH]C(O)N=O + [H] | 99.0 |
| C-H | CC(C)C[C](O)N=O + [H] | 66.8 |

## CS(=O)(=O)C1CC1C=CC(=O)O

| bond | radicals formed | enthalpy of homolysis (kcal/mol) |
| --- | --- | --- |
| C-S | [CH3] + O=C(O)C=CC1CC1[S](=O)=O | 75.3 |
| C-S | C[S](=O)=O + O=C(O)C=CC1[CH]C1 | 81.1 |
| C-C | CS(=O)(=O)C1[CH]C1 + [CH]=CC(=O)O | 114.0 |
| C-C | [CH]=CC1CC1S(C)(=O)=O + O=[C]O | 106.0 |
| C-O | CS(=O)(=O)C1CC1C=C[C]=O + [OH] | 110.1 |
| C-H | [CH2]S(=O)(=O)C1CC1C=CC(=O)O + [H] | 106.2 |
| C-H | CS(=O)(=O)[C]1CC1C=CC(=O)O + [H] | 109.0 |
| C-H | CS(=O)(=O)C1[CH]C1C=CC(=O)O + [H] | 111.1 |
| C-H | CS(=O)(=O)C1C[C]1C=CC(=O)O + [H] | 95.0 |
| C-H | CS(=O)(=O)C1CC1[C]=CC(=O)O + [H] | 110.8 |
| C-H | CS(=O)(=O)C1CC1C=[C]C(=O)O + [H] | 114.1 |
| O-H | CS(=O)(=O)C1CC1C=CC([O])=O + [H] | 111.3 |

## FC(F)(F)COc1ccccc1

| bond | radicals formed | enthalpy of homolysis (kcal/mol) |
| --- | --- | --- |
| C-F | [F] + F[C](F)COc1ccccc1 | 127.3 |
| C-C | F[C](F)F + [CH2]Oc1ccccc1 | 94.8 |
| C-O | [CH2]C(F)(F)F + [O]c1ccccc1 | 65.5 |
| C-O | [O]CC(F)(F)F + [c]1ccccc1 | 101.6 |
| C-H | FC(F)(F)[CH]Oc1ccccc1 + [H] | 97.1 |
| C-H | FC(F)(F)COc1[c]cccc1 + [H] | 112.6 |
| C-H | FC(F)(F)COc1c[c]ccc1 + [H] | 112.7 |
| C-H | FC(F)(F)COc1cc[c]cc1 + [H] | 113.8 |

## COCNc1cccc(C)c1

| bond | radicals formed | enthalpy of homolysis (kcal/mol) |
| --- | --- | --- |
| C-O | [CH3] + Cc1cccc(NC[O])c1 | 84.5 |
| C-O | C[O] + [CH2]Nc1cccc(C)c1 | 80.8 |
| C-N | [CH2]OC + Cc1cccc([NH])c1 | 73.7 |
| C-N | COC[NH] + Cc1c[c]ccc1 | 101.5 |
| C-C | COCNc1c[c]ccc1 + [CH3] | 102.9 |
| C-H | [CH2]OCNc1cccc(C)c1 + [H] | 96.6 |
| C-H | CO[CH]Nc1cccc(C)c1 + [H] | 93.4 |
| N-H | COC[N]c1cccc(C)c1 + [H] | 89.9 |
| C-H | COCNc1[c]ccc(C)c1 + [H] | 113.3 |
| C-H | COCNc1c[c]cc(C)c1 + [H] | 112.3 |
| C-H | COCNc1cc[c]c(C)c1 + [H] | 113.5 |
| C-H | [CH2]c1cccc(NCOC)c1 + [H] | 89.5 |
| C-H | COCNc1[c]c(C)ccc1 + [H] | 113.0 |